## Torsional profiles (computed, gas phase, the rest relaxed at each angle, atoms numbered as in the SMILES, hydrogens last, from a machine-learned potential, ±0.4 kJ/mol)

### CS[C@@H](C)Cl

C1-S2-C3-C4 angle (degrees),relative energy (kJ/mol)
0,21
30,19
60,12
90,13
120,15
150,5
180,0
210,12
240,22
270,12
300,3
330,10

### CC(=O)C[SiH3]

C1-C2-C4-Si5 angle (degrees),relative energy (kJ/mol)
0,16
30,10
60,3
90,0
120,3
150,4
180,4
210,4
240,3
270,0
300,3
330,10